## Heats of reaction (computed, isolated molecules, 298.15 K, from a machine-learned potential, ±0.7 kcal/mol)

| reaction | type | reaction enthalpy (kcal/mol) |
| --- | --- | --- |
| O=Cc1cc([N+](=O)[O-])cc(S)n1 + O (water) = O=[N+]([O-])c1cc(S)nc(C(O)O)c1 | hydration of the carbonyl group | -6.5 |
| O=Cc1cc([N+](=O)[O-])cc(S)n1 + O[N+](=O)[O-] (nitric acid) = O=Cc1nc(S)cc([N+](=O)[O-])c1[N+](=O)[O-] + O (water) | nitration of the aromatic ring with nitric acid | -13.1 |
| NC1C=CCOO1 + ClCl (chlorine) = NC1C=CC(Cl)OO1 + Cl (hydrogen chloride) | chlorination of a saturated carbon | -30.9 |
| NC1C=CCOO1 + BrBr (bromine) = NC1OOCC(Br)C1Br | addition of bromine to the C=C bond | -28.8 |
| COc1c(F)nc([N+](=O)[O-])nc1CF + ClCl (chlorine) = O=[N+]([O-])c1nc(F)c(OCCl)c(CF)n1 + Cl (hydrogen chloride) | chlorination of a saturated carbon | -28.5 |
| COc1c(F)nc([N+](=O)[O-])nc1CF + ClCl (chlorine) = COc1c(F)nc([N+](=O)[O-])nc1C(F)Cl + Cl (hydrogen chloride) | chlorination of a saturated carbon | -27.5 |
| CC(=O)Oc1ccc(C#N)[nH]1 + ClCl (chlorine) = N#Cc1ccc(OC(=O)CCl)[nH]1 + Cl (hydrogen chloride) | chlorination of a saturated carbon | -21.6 |
| CC(=O)Oc1ccc(C#N)[nH]1 + C (methane) = C#N (hydrogen cyanide) + CC(=O)Oc1ccc(C)[nH]1 | exchange of groups with methane | 8.9 |
| CCN(C=O)CC=O + OO (hydrogen peroxide) = CCN(C=O)CC(=O)O + O (water) | oxidation of the C(=O)-H group with hydrogen peroxide | -89.2 |
| CCN(C=O)CC=O + O (water) = CCNCC=O + O=CO (formic acid) | hydrolysis of the C(=O)-N bond | 7.7 |
| O=[N+]([O-])NC(=S)NC1CO1 + O (water) = O=[N+]([O-])NC(=S)NC(O)CO | opening of the epoxide with water | -29.2 |
| O=[N+]([O-])NC(=S)NC1CO1 + ClCl (chlorine) = O=[N+]([O-])NC(=S)NC1OC1Cl + Cl (hydrogen chloride) | chlorination of a saturated carbon | -30.6 |